Calculated tautomers (gas phase, 298.15 K, from a machine-learned potential, ±0.016 eV)

| tautomer A | tautomer B | ΔH (A to B) (eV) | ΔG (A to B) (eV) |
| --- | --- | --- | --- |
| N=C(O)c1ccc(CN)cc1 | NCc1ccc(C(N)=O)cc1 | -0.490 | -0.503 |
| NCC1=CCC(=S)C=C1 | NCc1ccc(S)cc1 | -1.026 | -1.049 |
| N=C1C=CC(S)=CC1 | Nc1ccc(S)cc1 | -1.166 | -1.162 |
| N=C1C=CC(=S)CC1 | Nc1ccc(S)cc1 | -1.018 | -1.045 |
| NC1=CCC(=S)C=C1 | Nc1ccc(S)cc1 | -1.090 | -1.100 |